## Conformers of O=[N+]([O-])[C@@H]1CCC[C@H](S)N1, calculated (isolated molecules, atoms numbered as in the SMILES, hydrogens last, ±0.1 kcal/mol)

conformer  shape                                                                          relative energy (kcal/mol)
1          O1-N2-C4-C5 85°; C7-C8-S9-H19 -179°; N2 on C4 equatorial; S9 on C8 equatorial  0.00
2          O1-N2-C4-C5 151°; C7-C8-S9-H19 -177°                                           0.98
3          O1-N2-C4-C5 165°; C7-C8-S9-H19 162°; N2 on C4 equatorial; S9 on C8 equatorial  1.05
4          O1-N2-C4-C5 -12°; C7-C8-S9-H19 89°; N2 on C4 equatorial; S9 on C8 equatorial   1.18
5          O1-N2-C4-C5 6°; C7-C8-S9-H19 -58°                                              4.38